# Bond lengths and angles (calculated, isolated molecules, atoms numbered as in the SMILES, hydrogens last)

## C#Cc1cc(S)ccn1

bond   length (Å)
C1#C2  1.206
C2-C3  1.436
C3:C4  1.395
C4:C5  1.390
C5-S6  1.754
C5:C7  1.393
C7:C8  1.388
C8:N9  1.333
N9:C3  1.341

angle     value (degrees)
C1-C2-C3  178.2
C2-C3-C4  119.1
C2-C3-N9  117.2
C4-C3-N9  123.7
C3-C4-C5  118.8
C4-C5-S6  123.3
C4-C5-C7  118.1
S6-C5-C7  118.6
C5-C7-C8  118.5
C7-C8-N9  124.5
C8-N9-C3  116.5

## C=C[C@@H](C[C@H](C=C)C(C)C)c1ccc(OC)cc1

bond     length (Å)
C1=C2    1.332
C2-C3    1.503
C3-C4    1.537
C4-C5    1.534
C5-C6    1.500
C6=C7    1.333
C5-C8    1.543
C8-C9    1.525
C8-C10   1.524
C3-C11   1.514
C11:C12  1.391
C12:C13  1.394
C13:C14  1.392
C14-O15  1.361
O15-C16  1.413
C14:C17  1.394
C17:C18  1.385
C18:C11  1.396

angle       value (degrees)
C1-C2-C3    124.4
C2-C3-C4    109.6
C2-C3-C11   111.1
C4-C3-C11   112.0
C3-C4-C5    115.1
C4-C5-C6    108.9
C4-C5-C8    113.1
C6-C5-C8    112.5
C5-C6-C7    124.5
C5-C8-C9    113.4
C5-C8-C10   110.7
C9-C8-C10   110.6
C3-C11-C12  121.5
C3-C11-C18  120.7